Bond strengths, computed (isolated molecules, 298.15 K, machine-learned potential, ±0.6 kcal/mol)

**O=C(CCl)Nc1cccc(Cl)c1**

| bond | radicals formed | bond dissociation enthalpy (kcal/mol) |
| --- | --- | --- |
| C-C | O=[C]Nc1cccc(Cl)c1 + [CH2]Cl | 85.4 |
| C-Cl | [CH2]C(=O)Nc1cccc(Cl)c1 + chlorine atom ([Cl]) | 79.6 |
| C-N | O=[C]CCl + [NH]c1cccc(Cl)c1 | 85.8 |
| C-N | [NH]C(=O)CCl + Clc1c[c]ccc1 | 112.9 |
| C-Cl | O=C(CCl)Nc1c[c]ccc1 + chlorine atom ([Cl]) | 96.6 |
| C-H | O=C([CH]Cl)Nc1cccc(Cl)c1 + hydrogen atom ([H]) | 92.9 |
| N-H | O=C(CCl)[N]c1cccc(Cl)c1 + hydrogen atom ([H]) | 99.3 |
| C-H | O=C(CCl)Nc1[c]ccc(Cl)c1 + hydrogen atom ([H]) | 114.1 |
| C-H | O=C(CCl)Nc1c[c]cc(Cl)c1 + hydrogen atom ([H]) | 112.9 |
| C-H | O=C(CCl)Nc1cc[c]c(Cl)c1 + hydrogen atom ([H]) | 115.2 |
| C-H | O=C(CCl)Nc1[c]c(Cl)ccc1 + hydrogen atom ([H]) | 115.0 |

**O=C(CCl)Nc1cccc(O)c1**

| bond | radicals formed | bond dissociation enthalpy (kcal/mol) |
| --- | --- | --- |
| C-C | O=[C]Nc1cccc(O)c1 + [CH2]Cl | 85.4 |
| C-Cl | [CH2]C(=O)Nc1cccc(O)c1 + chlorine atom ([Cl]) | 79.7 |
| C-N | O=[C]CCl + [NH]c1cccc(O)c1 | 85.9 |
| C-N | [NH]C(=O)CCl + Oc1c[c]ccc1 | 113.9 |
| C-O | O=C(CCl)Nc1c[c]ccc1 + hydroxyl radical ([OH]) | 112.3 |
| C-H | O=C([CH]Cl)Nc1cccc(O)c1 + hydrogen atom ([H]) | 92.9 |
| N-H | O=C(CCl)[N]c1cccc(O)c1 + hydrogen atom ([H]) | 98.8 |
| C-H | O=C(CCl)Nc1[c]ccc(O)c1 + hydrogen atom ([H]) | 114.4 |
| C-H | O=C(CCl)Nc1c[c]cc(O)c1 + hydrogen atom ([H]) | 113.0 |
| C-H | O=C(CCl)Nc1cc[c]c(O)c1 + hydrogen atom ([H]) | 114.8 |
| O-H | [O]c1cccc(NC(=O)CCl)c1 + hydrogen atom ([H]) | 88.8 |
| C-H | O=C(CCl)Nc1[c]c(O)ccc1 + hydrogen atom ([H]) | 113.8 |

**O=C(CCl)Nc1cccc([N+](=O)[O-])c1**

| bond | radicals formed | bond dissociation enthalpy (kcal/mol) |
| --- | --- | --- |
| C-C | O=[C]Nc1cccc([N+](=O)[O-])c1 + [CH2]Cl | 85.7 |
| C-Cl | [CH2]C(=O)Nc1cccc([N+](=O)[O-])c1 + chlorine atom ([Cl]) | 79.4 |
| C-N | O=[C]CCl + [NH]c1cccc([N+](=O)[O-])c1 | 86.6 |
| C-N | [NH]C(=O)CCl + O=[N+]([O-])c1c[c]ccc1 | 113.5 |
| C-H | O=C([CH]Cl)Nc1cccc([N+](=O)[O-])c1 + hydrogen atom ([H]) | 92.8 |
| N-H | O=C(CCl)[N]c1cccc([N+](=O)[O-])c1 + hydrogen atom ([H]) | 100.8 |
| C-H | O=C(CCl)Nc1[c]ccc([N+](=O)[O-])c1 + hydrogen atom ([H]) | 113.9 |
| C-H | O=C(CCl)Nc1c[c]cc([N+](=O)[O-])c1 + hydrogen atom ([H]) | 113.5 |
| C-H | O=C(CCl)Nc1cc[c]c([N+](=O)[O-])c1 + hydrogen atom ([H]) | 116.3 |
| C-H | O=C(CCl)Nc1[c]c([N+](=O)[O-])ccc1 + hydrogen atom ([H]) | 116.3 |
| C-N | O=C(CCl)Nc1c[c]ccc1 + O=[N+][O-] | 73.1 |

**O=C(CF)Nc1cccc(-c2ccccc2)c1**

| bond | radicals formed | bond dissociation enthalpy (kcal/mol) |
| --- | --- | --- |
| C-C | O=[C]Nc1cccc(-c2ccccc2)c1 + [CH2]F | 88.9 |
| C-F | [CH2]C(=O)Nc1cccc(-c2ccccc2)c1 + fluorine atom ([F]) | 108.2 |
| C-N | O=[C]CF + [NH]c1cccc(-c2ccccc2)c1 | 87.4 |
| C-N | [NH]C(=O)CF + [c]1cccc(-c2ccccc2)c1 | 114.6 |
| C-C | O=C(CF)Nc1c[c]ccc1 + phenyl radical ([c]1ccccc1) | 118.2 |
| C-H | O=C([CH]F)Nc1cccc(-c2ccccc2)c1 + hydrogen atom ([H]) | 95.2 |
| N-H | O=C(CF)[N]c1cccc(-c2ccccc2)c1 + hydrogen atom ([H]) | 99.9 |
| C-H | O=C(CF)Nc1[c]ccc(-c2ccccc2)c1 + hydrogen atom ([H]) | 113.6 |
| C-H | O=C(CF)Nc1c[c]cc(-c2ccccc2)c1 + hydrogen atom ([H]) | 112.8 |
| C-H | O=C(CF)Nc1cc[c]c(-c2ccccc2)c1 + hydrogen atom ([H]) | 113.2 |
| C-H | O=C(CF)Nc1cccc(-c2[c]cccc2)c1 + hydrogen atom ([H]) | 112.7 |
| C-H | O=C(CF)Nc1cccc(-c2c[c]ccc2)c1 + hydrogen atom ([H]) | 112.7 |
| C-H | O=C(CF)Nc1cccc(-c2cc[c]cc2)c1 + hydrogen atom ([H]) | 112.9 |
| C-H | O=C(CF)Nc1[c]c(-c2ccccc2)ccc1 + hydrogen atom ([H]) | 112.9 |

**O=C(CF)Nc1cccc(C(=O)O)c1**

| bond | radicals formed | bond dissociation enthalpy (kcal/mol) |
| --- | --- | --- |
| C-C | O=[C]Nc1cccc(C(=O)O)c1 + [CH2]F | 89.1 |
| C-F | [CH2]C(=O)Nc1cccc(C(=O)O)c1 + fluorine atom ([F]) | 108.0 |
| C-N | O=[C]CF + [NH]c1cccc(C(=O)O)c1 | 87.9 |
| C-N | [NH]C(=O)CF + O=C(O)c1c[c]ccc1 | 114.8 |
| C-C | O=C(CF)Nc1c[c]ccc1 + O=[C]O | 106.9 |
| C-O | O=[C]c1cccc(NC(=O)CF)c1 + hydroxyl radical ([OH]) | 109.9 |
| C-H | O=C([CH]F)Nc1cccc(C(=O)O)c1 + hydrogen atom ([H]) | 95.2 |
| N-H | O=C(CF)[N]c1cccc(C(=O)O)c1 + hydrogen atom ([H]) | 103.0 |
| C-H | O=C(CF)Nc1[c]ccc(C(=O)O)c1 + hydrogen atom ([H]) | 113.7 |
| C-H | O=C(CF)Nc1c[c]cc(C(=O)O)c1 + hydrogen atom ([H]) | 113.1 |
| C-H | O=C(CF)Nc1cc[c]c(C(=O)O)c1 + hydrogen atom ([H]) | 114.6 |
| O-H | [O]C(=O)c1cccc(NC(=O)CF)c1 + hydrogen atom ([H]) | 109.8 |
| C-H | O=C(CF)Nc1[c]c(C(=O)O)ccc1 + hydrogen atom ([H]) | 114.7 |

**O=C(CF)Nc1cccc(C2CC2)c1**

| bond | radicals formed | bond dissociation enthalpy (kcal/mol) |
| --- | --- | --- |
| C-C | O=[C]Nc1cccc(C2CC2)c1 + [CH2]F | 88.4 |
| C-F | [CH2]C(=O)Nc1cccc(C2CC2)c1 + fluorine atom ([F]) | 108.2 |
| C-N | O=[C]CF + [NH]c1cccc(C2CC2)c1 | 87.1 |
| C-N | [NH]C(=O)CF + [c]1cccc(C2CC2)c1 | 114.4 |
| C-C | O=C(CF)Nc1c[c]ccc1 + [CH]1CC1 | 112.7 |
| C-H | O=C([CH]F)Nc1cccc(C2CC2)c1 + hydrogen atom ([H]) | 95.2 |
| N-H | O=C(CF)[N]c1cccc(C2CC2)c1 + hydrogen atom ([H]) | 102.4 |
| C-H | O=C(CF)Nc1[c]ccc(C2CC2)c1 + hydrogen atom ([H]) | 113.2 |
| C-H | O=C(CF)Nc1c[c]cc(C2CC2)c1 + hydrogen atom ([H]) | 112.5 |
| C-H | O=C(CF)Nc1cc[c]c(C2CC2)c1 + hydrogen atom ([H]) | 112.8 |
| C-H | O=C(CF)Nc1cccc([C]2CC2)c1 + hydrogen atom ([H]) | 97.8 |
| C-H | O=C(CF)Nc1cccc(C2[CH]C2)c1 + hydrogen atom ([H]) | 108.3 |
| C-H | O=C(CF)Nc1[c]c(C2CC2)ccc1 + hydrogen atom ([H]) | 112.9 |

**O=C(CF)Nc1cccc(CO)c1**

| bond | radicals formed | bond dissociation enthalpy (kcal/mol) |
| --- | --- | --- |
| C-C | O=[C]Nc1cccc(CO)c1 + [CH2]F | 88.9 |
| C-F | [CH2]C(=O)Nc1cccc(CO)c1 + fluorine atom ([F]) | 108.2 |
| C-N | O=[C]CF + [NH]c1cccc(CO)c1 | 87.2 |
| C-N | [NH]C(=O)CF + OCc1c[c]ccc1 | 114.5 |
| C-C | O=C(CF)Nc1c[c]ccc1 + [CH2]O | 99.4 |
| C-O | [CH2]c1cccc(NC(=O)CF)c1 + hydroxyl radical ([OH]) | 81.6 |
| C-H | O=C([CH]F)Nc1cccc(CO)c1 + hydrogen atom ([H]) | 95.2 |
| N-H | O=C(CF)[N]c1cccc(CO)c1 + hydrogen atom ([H]) | 100.1 |
| C-H | O=C(CF)Nc1[c]ccc(CO)c1 + hydrogen atom ([H]) | 113.6 |
| C-H | O=C(CF)Nc1c[c]cc(CO)c1 + hydrogen atom ([H]) | 112.7 |
| C-H | O=C(CF)Nc1cc[c]c(CO)c1 + hydrogen atom ([H]) | 113.4 |
| C-H | O=C(CF)Nc1cccc([CH]O)c1 + hydrogen atom ([H]) | 83.1 |
| O-H | [O]Cc1cccc(NC(=O)CF)c1 + hydrogen atom ([H]) | 105.0 |
| C-H | O=C(CF)Nc1[c]c(CO)ccc1 + hydrogen atom ([H]) | 113.5 |

**O=C(CF)Nc1cccc(Cc2ccccc2)c1**

| bond | radicals formed | bond dissociation enthalpy (kcal/mol) |
| --- | --- | --- |
| C-C | O=[C]Nc1cccc(Cc2ccccc2)c1 + [CH2]F | 88.8 |
| C-F | [CH2]C(=O)Nc1cccc(Cc2ccccc2)c1 + fluorine atom ([F]) | 108.2 |
| C-N | O=[C]CF + [NH]c1cccc(Cc2ccccc2)c1 | 87.0 |
| C-N | [NH]C(=O)CF + [c]1cccc(Cc2ccccc2)c1 | 114.5 |
| C-C | O=C(CF)Nc1c[c]ccc1 + benzyl radical ([CH2]c1ccccc1) | 90.9 |
| C-C | [CH2]c1cccc(NC(=O)CF)c1 + phenyl radical ([c]1ccccc1) | 90.8 |
| C-H | O=C([CH]F)Nc1cccc(Cc2ccccc2)c1 + hydrogen atom ([H]) | 95.2 |
| N-H | O=C(CF)[N]c1cccc(Cc2ccccc2)c1 + hydrogen atom ([H]) | 99.5 |
| C-H | O=C(CF)Nc1[c]ccc(Cc2ccccc2)c1 + hydrogen atom ([H]) | 113.6 |
| C-H | O=C(CF)Nc1c[c]cc(Cc2ccccc2)c1 + hydrogen atom ([H]) | 112.6 |
| C-H | O=C(CF)Nc1cc[c]c(Cc2ccccc2)c1 + hydrogen atom ([H]) | 113.4 |
| C-H | O=C(CF)Nc1cccc([CH]c2ccccc2)c1 + hydrogen atom ([H]) | 83.3 |
| C-H | O=C(CF)Nc1cccc(Cc2[c]cccc2)c1 + hydrogen atom ([H]) | 112.6 |
| C-H | O=C(CF)Nc1cccc(Cc2c[c]ccc2)c1 + hydrogen atom ([H]) | 112.5 |
| C-H | O=C(CF)Nc1cccc(Cc2cc[c]cc2)c1 + hydrogen atom ([H]) | 112.9 |
| C-H | O=C(CF)Nc1[c]c(Cc2ccccc2)ccc1 + hydrogen atom ([H]) | 113.4 |